Calculated positions (bohr), relaxed molecules. Atoms in the order of the SMILES, hydrogens last

**CO[C@@H]1CC[C@@H](C2CC2)C1=O**

Bonds of each atom but hydrogen, with their lengths:
C1: O2 2.679, H12 2.055, H13 2.068, H14 2.052
O2: C1 2.679, C3 2.643
C3: O2 2.643, C4 2.874, C10 2.902, H15 2.083
C4: C3 2.874, C5 2.893, H16 2.062, H17 2.055
C5: C4 2.893, C6 2.896, H18 2.054, H19 2.066
C6: C5 2.896, C7 2.834, C10 2.889, H20 2.072
C7: C6 2.834, C8 2.833, C9 2.843, H21 2.046
C8: C7 2.833, C9 2.844, H22 2.039, H23 2.037
C9: C7 2.843, C8 2.844, H24 2.042, H25 2.040
C10: C3 2.902, C6 2.889, O11 2.280
O11: C10 2.280

Double bond: C10=O11

C6 [C@@H]: H20, C7, C10 clockwise seen from C5

atom  x (bohr)  y (bohr)  z (bohr)
C1    2.220     1.392     -6.559
O2    1.077     -0.707    -5.348
C3    1.545     -0.803    -2.749
C4    0.967     -3.396    -1.652
C5    0.609     -2.861    1.168
C6    -0.930    -0.409    1.236
C7    -0.696    1.144     3.595
C8    -2.767    2.944     4.299
C9    -2.384    0.564     5.808
C10   -0.107    0.977     -1.161
O11   -0.697    3.101     -1.742
H12   1.456     3.168     -5.861
H13   4.267     1.363     -6.269
H14   1.821     1.199     -8.563
H15   3.527     -0.307    -2.341
H16   -0.793    -4.070    -2.489
H17   2.441     -4.769    -2.057
H18   -0.311    -4.400    2.171
H19   2.444     -2.544    2.063
H20   -2.929    -0.865    0.936
H21   1.211     1.736     4.043
H22   -4.376    3.041     3.051
H23   -2.242    4.716     5.156
H24   -3.745    -0.941    5.576
H25   -1.604    0.734     7.685

**COC[C@@H]1O[C@@H]1C(F)(F)F**

Bonds of each atom but hydrogen, with their lengths:
C1: O2 2.676, H11 2.050, H12 2.067, H13 2.062
O2: C1 2.676, C3 2.659
C3: O2 2.659, C4 2.844, H14 2.062, H15 2.060
C4: C3 2.844, O5 2.722, C6 2.762, H16 2.053
O5: C4 2.722, C6 2.668
C6: C4 2.762, O5 2.668, C7 2.845, H17 2.051
C7: C6 2.845, F8 2.525, F9 2.511, F10 2.531
F8: C7 2.525
F9: C7 2.511
F10: C7 2.531

atom  x (bohr)  y (bohr)  z (bohr)
C1    -2.702    -4.148    0.456
O2    -3.645    -1.916    -0.679
C3    -2.124    0.202     -0.158
C4    0.332     0.074     -1.586
O5    2.501     -1.018    -0.356
C6    2.599     1.557     -1.047
C7    2.797     3.461     1.057
F8    5.217     3.844     1.667
F9    1.589     2.785     3.152
F10   1.850     5.679     0.290
H11   -4.074    -5.626    0.086
H12   -2.495    -3.897    2.497
H13   -0.875    -4.694    -0.328
H14   -1.773    0.377     1.866
H15   -3.183    1.848     -0.801
H16   0.113     -0.544    -3.531
H17   3.873     2.022     -2.586

**CC(=O)O[C@@H](CO)B(O)O**

Bonds of each atom but hydrogen, with their lengths:
C1: C2 2.833, H11 2.058, H12 2.049, H13 2.053
C2: C1 2.833, O3 2.275, O4 2.547
O3: C2 2.275
O4: C2 2.547, C5 2.740
C5: O4 2.740, C6 2.855, B8 3.000, H14 2.062
C6: C5 2.855, O7 2.689, H15 2.062, H16 2.065
O7: C6 2.689, H17 1.810
B8: C5 3.000, O9 2.562, O10 2.565
O9: B8 2.562, H18 1.814
O10: B8 2.565, H19 1.812

Double bond: C2=O3

C5 [C@@H]: H14, C6, B8 clockwise seen from O4

atom  x (bohr)  y (bohr)  z (bohr)
C1    4.435     -3.307    -1.462
C2    2.198     -2.708    0.170
O3    1.720     -3.709    2.156
O4    0.782     -0.855    -0.853
C5    -1.390    -0.050    0.610
C6    -0.605    1.759     2.674
O7    0.173     4.041     1.484
B8    -3.309    1.250     -1.294
O9    -2.787    1.521     -3.788
O10   -5.555    2.041     -0.340
H11   5.861     -1.849    -1.185
H12   5.208     -5.122    -0.908
H13   3.915     -3.312    -3.448
H14   -2.227    -1.713    1.497
H15   0.918     0.946     3.801
H16   -2.245    2.077     3.888
H17   0.619     5.242     2.763
H18   -1.117    0.922     -4.166
H19   -6.589    2.827     -1.603

**CC(=S)OC[C@@H]1CO1**

Bonds of each atom but hydrogen, with their lengths:
C1: C2 2.826, H9 2.047, H10 2.059, H11 2.060
C2: C1 2.826, S3 3.082, O4 2.519
S3: C2 3.082
O4: C2 2.519, C5 2.705
C5: O4 2.705, C6 2.817, H12 2.060, H13 2.060
C6: C5 2.817, C7 2.760, O8 2.694, H14 2.048
C7: C6 2.760, O8 2.699, H15 2.046, H16 2.043
O8: C6 2.694, C7 2.699

Double bond: C2=S3

atom  x (bohr)  y (bohr)  z (bohr)
C1    0.771     -5.021    -2.507
C2    1.279     -2.243    -2.411
S3    3.289     -0.745    -4.204
O4    -0.149    -1.177    -0.630
C5    0.108     1.483     -0.214
C6    -1.650    2.161     1.880
C7    -1.039    4.270     3.552
O8    -0.737    1.717     4.375
H9    1.884     -5.902    -3.982
H10   -1.235    -5.343    -2.842
H11   1.236     -5.855    -0.682
H12   2.057     1.912     0.298
H13   -0.356    2.485     -1.953
H14   -3.617    1.661     1.605
H15   0.709     5.295     3.268
H16   -2.553    5.302     4.456